Effects of one substituent (calculated, gas phase, 298.15 K, from a machine-learned potential, ±0.5 kcal/mol)

**Bond dissociation enthalpy**

{"substituent": "vinyl", "molecule": "C=Cc1cc(C(=O)OC)ccn1", "product": "C=Cc1[c]c(C(=O)OC)ccn1 + [H]", "bond_dissociation_enthalpy_kcal_per_mol": 113.8}
{"substituent": "aminomethyl", "molecule": "COC(=O)c1ccnc(CN)c1", "product": "COC(=O)c1[c]c(CN)ncc1 + [H]", "bond_dissociation_enthalpy_kcal_per_mol": 113.9}
{"substituent": "H", "molecule": "COC(=O)c1ccncc1", "product": "COC(=O)c1[c]cncc1 + [H]", "bond_dissociation_enthalpy_kcal_per_mol": 114.3}
{"substituent": "methoxy", "molecule": "COC(=O)c1ccnc(OC)c1", "product": "COC(=O)c1[c]c(OC)ncc1 + [H]", "bond_dissociation_enthalpy_kcal_per_mol": 115.7}
{"substituent": "acetoxy", "molecule": "COC(=O)c1ccnc(OC(C)=O)c1", "product": "COC(=O)c1[c]c(OC(C)=O)ncc1 + [H]", "bond_dissociation_enthalpy_kcal_per_mol": 115.0}
{"substituent": "methoxycarbonyl", "molecule": "COC(=O)c1ccnc(C(=O)OC)c1", "product": "COC(=O)c1[c]c(C(=O)OC)ncc1 + [H]", "bond_dissociation_enthalpy_kcal_per_mol": 116.0}
{"substituent": "tert-butyl", "molecule": "COC(=O)c1ccnc(C(C)(C)C)c1", "product": "COC(=O)c1[c]c(C(C)(C)C)ncc1 + [H]", "bond_dissociation_enthalpy_kcal_per_mol": 112.8}
{"substituent": "bromo", "molecule": "COC(=O)c1ccnc(Br)c1", "product": "COC(=O)c1[c]c(Br)ncc1 + [H]", "bond_dissociation_enthalpy_kcal_per_mol": 115.4}
{"substituent": "amino", "molecule": "COC(=O)c1ccnc(N)c1", "product": "COC(=O)c1[c]c(N)ncc1 + [H]", "bond_dissociation_enthalpy_kcal_per_mol": 114.2}
{"substituent": "mercapto", "molecule": "COC(=O)c1ccnc(S)c1", "product": "COC(=O)c1[c]c(S)ncc1 + [H]", "bond_dissociation_enthalpy_kcal_per_mol": 114.6}
{"substituent": "acetamido", "molecule": "COC(=O)c1ccnc(NC(C)=O)c1", "product": "COC(=O)c1[c]c(NC(C)=O)ncc1 + [H]", "bond_dissociation_enthalpy_kcal_per_mol": 115.1}
{"substituent": "fluoro", "molecule": "COC(=O)c1ccnc(F)c1", "product": "COC(=O)c1[c]c(F)ncc1 + [H]", "bond_dissociation_enthalpy_kcal_per_mol": 116.1}
{"substituent": "nitro", "molecule": "COC(=O)c1ccnc([N+](=O)[O-])c1", "product": "COC(=O)c1[c]c([N+](=O)[O-])ncc1 + [H]", "bond_dissociation_enthalpy_kcal_per_mol": 116.4}
{"substituent": "acetyl", "molecule": "COC(=O)c1ccnc(C(C)=O)c1", "product": "COC(=O)c1[c]c(C(C)=O)ncc1 + [H]", "bond_dissociation_enthalpy_kcal_per_mol": 116.2}
{"substituent": "trifluoromethyl", "molecule": "COC(=O)c1ccnc(C(F)(F)F)c1", "product": "COC(=O)c1[c]c(C(F)(F)F)ncc1 + [H]", "bond_dissociation_enthalpy_kcal_per_mol": 115.6}
{"substituent": "formyl", "molecule": "COC(=O)c1ccnc(C=O)c1", "product": "COC(=O)c1[c]c(C=O)ncc1 + [H]", "bond_dissociation_enthalpy_kcal_per_mol": 116.3}
{"substituent": "ethynyl", "molecule": "C#Cc1cc(C(=O)OC)ccn1", "product": "C#Cc1[c]c(C(=O)OC)ccn1 + [H]", "bond_dissociation_enthalpy_kcal_per_mol": 115.0}
{"substituent": "ethyl", "molecule": "CCc1cc(C(=O)OC)ccn1", "product": "CCc1[c]c(C(=O)OC)ccn1 + [H]", "bond_dissociation_enthalpy_kcal_per_mol": 113.8}
{"substituent": "carboxy", "molecule": "COC(=O)c1ccnc(C(=O)O)c1", "product": "COC(=O)c1[c]c(C(=O)O)ncc1 + [H]", "bond_dissociation_enthalpy_kcal_per_mol": 117.0}
{"substituent": "cyano", "molecule": "COC(=O)c1ccnc(C#N)c1", "product": "COC(=O)c1[c]c(C#N)ncc1 + [H]", "bond_dissociation_enthalpy_kcal_per_mol": 115.7}

{"substituent": "chloro", "molecule": "C#Cc1ccc(Cl)cc1 ((4-chlorophenyl)acetylene)", "product": "C#Cc1[c]cc(Cl)cc1 + [H]", "bond_dissociation_enthalpy_kcal_per_mol": 114.2}
{"substituent": "H", "molecule": "C#Cc1ccccc1 (ethynylbenzene)", "product": "C#Cc1[c]cccc1 + [H]", "bond_dissociation_enthalpy_kcal_per_mol": 113.9}
{"substituent": "dimethylamino", "molecule": "C#Cc1ccc(N(C)C)cc1", "product": "C#Cc1[c]cc(N(C)C)cc1 + [H]", "bond_dissociation_enthalpy_kcal_per_mol": 113.4}
{"substituent": "isopropyl", "molecule": "C#Cc1ccc(C(C)C)cc1", "product": "C#Cc1[c]cc(C(C)C)cc1 + [H]", "bond_dissociation_enthalpy_kcal_per_mol": 113.7}
{"substituent": "hydroxy", "molecule": "C#Cc1ccc(O)cc1", "product": "C#Cc1[c]cc(O)cc1 + [H]", "bond_dissociation_enthalpy_kcal_per_mol": 114.0}
{"substituent": "carboxy", "molecule": "C#Cc1ccc(C(=O)O)cc1", "product": "C#Cc1[c]cc(C(=O)O)cc1 + [H]", "bond_dissociation_enthalpy_kcal_per_mol": 114.3}
{"substituent": "acetyl", "molecule": "C#Cc1ccc(C(C)=O)cc1", "product": "C#Cc1[c]cc(C(C)=O)cc1 + [H]", "bond_dissociation_enthalpy_kcal_per_mol": 114.0}
{"substituent": "acetamido", "molecule": "C#Cc1ccc(NC(C)=O)cc1", "product": "C#Cc1[c]cc(NC(C)=O)cc1 + [H]", "bond_dissociation_enthalpy_kcal_per_mol": 113.9}
{"substituent": "ethyl", "molecule": "C#Cc1ccc(CC)cc1", "product": "C#Cc1[c]cc(CC)cc1 + [H]", "bond_dissociation_enthalpy_kcal_per_mol": 113.8}
{"substituent": "ethynyl", "molecule": "C#Cc1ccc(C#C)cc1", "product": "C#Cc1[c]cc(C#C)cc1 + [H]", "bond_dissociation_enthalpy_kcal_per_mol": 114.2}
{"substituent": "formyl", "molecule": "C#Cc1ccc(C=O)cc1", "product": "C#Cc1[c]cc(C=O)cc1 + [H]", "bond_dissociation_enthalpy_kcal_per_mol": 114.2}
{"substituent": "methoxy", "molecule": "C#Cc1ccc(OC)cc1 ((4-methoxyphenyl)acetylene)", "product": "C#Cc1[c]cc(OC)cc1 + [H]", "bond_dissociation_enthalpy_kcal_per_mol": 113.7}
{"substituent": "trifluoromethoxy", "molecule": "C#Cc1ccc(OC(F)(F)F)cc1", "product": "C#Cc1[c]cc(OC(F)(F)F)cc1 + [H]", "bond_dissociation_enthalpy_kcal_per_mol": 114.3}
{"substituent": "methoxycarbonyl", "molecule": "C#Cc1ccc(C(=O)OC)cc1", "product": "C#Cc1[c]cc(C(=O)OC)cc1 + [H]", "bond_dissociation_enthalpy_kcal_per_mol": 114.2}
{"substituent": "fluoro", "molecule": "C#Cc1ccc(F)cc1 ((4-fluorophenyl)acetylene)", "product": "C#Cc1[c]cc(F)cc1 + [H]", "bond_dissociation_enthalpy_kcal_per_mol": 114.3}
{"substituent": "methylthio", "molecule": "C#Cc1ccc(SC)cc1", "product": "C#Cc1[c]cc(SC)cc1 + [H]", "bond_dissociation_enthalpy_kcal_per_mol": 113.7}
{"substituent": "methyl", "molecule": "C#Cc1ccc(C)cc1 ((4-methylphenyl)acetylene)", "product": "C#Cc1[c]cc(C)cc1 + [H]", "bond_dissociation_enthalpy_kcal_per_mol": 113.8}
{"substituent": "carbamoyl", "molecule": "C#Cc1ccc(C(N)=O)cc1", "product": "C#Cc1[c]cc(C(N)=O)cc1 + [H]", "bond_dissociation_enthalpy_kcal_per_mol": 114.2}
{"substituent": "phenyl", "molecule": "C#Cc1ccc(-c2ccccc2)cc1", "product": "C#Cc1[c]cc(-c2ccccc2)cc1 + [H]", "bond_dissociation_enthalpy_kcal_per_mol": 113.9}
{"substituent": "tert-butyl", "molecule": "C#Cc1ccc(C(C)(C)C)cc1", "product": "C#Cc1[c]cc(C(C)(C)C)cc1 + [H]", "bond_dissociation_enthalpy_kcal_per_mol": 113.6}

**Imine formation with methylamine with CN**

{"substituent": "H", "molecule": "C=CC(O)CC(C)=O", "product": "C=CC(O)CC(C)=NC + O", "reaction_enthalpy_kcal_per_mol": -1.4}
{"substituent": "trimethylsilyl", "molecule": "C=CC(O)CC(=O)C[Si](C)(C)C", "product": "C=CC(O)CC(C[Si](C)(C)C)=NC + O", "reaction_enthalpy_kcal_per_mol": 0.0}
{"substituent": "benzyl", "molecule": "C=CC(O)CC(=O)CCc1ccccc1", "product": "C=CC(O)CC(CCc1ccccc1)=NC + O", "reaction_enthalpy_kcal_per_mol": -1.3}
{"substituent": "phenoxy", "molecule": "C=CC(O)CC(=O)COc1ccccc1", "product": "C=CC(O)CC(COc1ccccc1)=NC + O", "reaction_enthalpy_kcal_per_mol": -2.0}
{"substituent": "fluoro", "molecule": "C=CC(O)CC(=O)CF", "product": "C=CC(O)CC(CF)=NC + O", "reaction_enthalpy_kcal_per_mol": -1.4}
{"substituent": "bromo", "molecule": "C=CC(O)CC(=O)CBr", "product": "C=CC(O)CC(CBr)=NC + O", "reaction_enthalpy_kcal_per_mol": -1.5}
{"substituent": "2-hydroxyethyl", "molecule": "C=CC(O)CC(=O)CCCO", "product": "C=CC(O)CC(CCCO)=NC + O", "reaction_enthalpy_kcal_per_mol": 0.9}